**Enthalpies of isomers of C7H8N2O3 (computed, gas phase, 298.15 K, ±0.9 kJ/mol)**

isomer: relative enthalpy (kJ/mol)
N#C[C@@H]1C[C@@H]([N+](=O)[O-])CCC1=O: 0.0
N#C[C@@H]1C[C@H]([N+](=O)[O-])CCC1=O: 6.0